**Computed reaction enthalpies from bond strengths (isolated molecules, 298.15 K, bond dissociation enthalpies in kcal/mol, machine-learned potential, ±0.6 kcal/mol)**

CN(C)CNC(=O)C(N)Cl + chlorine, ClCl → hydrogen chloride, Cl + CN(C)C(Cl)NC(=O)C(N)Cl: ΔH -30.8 kcal/mol
  broken: H-C in CN(C)CNC(=O)C(N)Cl 94.2, Cl-Cl in chlorine, ClCl 57.8
  formed: H-Cl in hydrogen chloride, Cl 103.0, C-Cl in CN(C)C(Cl)NC(=O)C(N)Cl 79.8

O=[N+]([O-])c1ccc(Cc2ccccc2)cn1 + water, O → phenol, Oc1ccccc1 + Cc1ccc([N+](=O)[O-])nc1: ΔH 8.1 kcal/mol
  broken: C-C in O=[N+]([O-])c1ccc(Cc2ccccc2)cn1 90.6, O-H in water, O 118.6
  formed: C-O in phenol, Oc1ccccc1 111.3, C-H in Cc1ccc([N+](=O)[O-])nc1 89.8